# Calculated isomers (gas phase, 298.15 K)

## C6H9NO (±0.4 kcal/mol)

isomer,relative enthalpy (kcal/mol)
NC(=O)C1=CCCC1,0.0
CC(C)c1cnco1,11.1
CC(C)c1cnoc1,37.0
COC[C@@H]1C[C@H]1C#N,41.8
C#C[C@@H]1CO[C@H](N)C1,49.8
NC1=C[C@@H]([C@@H]2CO2)C1,62.7

## C18H29NO2S (±0.9 kcal/mol)

isomer,relative enthalpy (kcal/mol)
C(=N\[C@@]12CCCC[C@@H]1SCOC2)/[C@]12CCCCC[C@@H]1CCO2,0.0
CO[C@@H]1CC[C@@H]2C[C@@H](/C=C/[C@@H]3CCCNC3)[C@H](C=O)[C@H]2SC1,13.3
C=C[C@@]1([C@@H](C)[C@@H]2CCCCSO2)CC[C@H]2CC[C@]21NC(C)=O,16.5